Enthalpies of isomers (computed, isolated molecules, 298.15 K, machine-learned potential, ±0.2 kcal/mol)

C7H8ClN3O6S

isomer: relative enthalpy (kcal/mol)
C[C@H](Cl)O[C@](OC[N+](=O)[O-])(C(=O)O)c1cnsn1: 0.0
C[C@H](Cl)O[C@@](OC[N+](=O)[O-])(C(=O)O)c1cnsn1: 1.0

C7H9F3O2

C=C(C)CO/C=C\OC(F)(F)F: 0.0
C=C(C)CO/C=C/OC(F)(F)F: 0.2

C7H11NO2S

C[S@](=O)[C@H]1C(=O)N[C@@H]1C1CC1: 0.2
C[S@](=O)[C@@H]1C(=O)N[C@@H]1C1CC1: 0.9
C[S@](=O)[C@H]1C(=O)N[C@H]1C1CC1: 1.4
C[S@](=O)[C@@H]1C(=O)N[C@H]1C1CC1: 0.0

C14H24BrN3O4Si

COC(=O)[C@H](O)[C@]1(CCn2ncnc2Br)OCC[C@H]1[Si](C)(C)C: 2.2
COC(=O)[C@H](O)[C@]1(CCn2ncnc2Br)OCC[C@@H]1[Si](C)(C)C: 0.5
COC(=O)[C@H](O)[C@@]1(CCn2ncnc2Br)OCC[C@H]1[Si](C)(C)C: 0.1
COC(=O)[C@H](O)[C@@]1(CCn2ncnc2Br)OCC[C@@H]1[Si](C)(C)C: 0.0